**Computed conformers (gas phase, atoms numbered as in the SMILES, hydrogens last, ±0.004 eV)**

**FCc1cccnc1[C@@H]1CO1**

conformer: shape | relative energy (eV)
1: F1-C2-C3-C4 3°; N7-C8-C9-C10 -119° | 0.000
2: F1-C2-C3-C4 -110°; N7-C8-C9-C10 12° | 0.033
3: F1-C2-C3-C4 2°; N7-C8-C9-C10 11° | 0.057

19
FCc1cccnc1[C@@H]1CO1 conformer 1, 0.000 eV
F -0.9739 -2.7984 0.6148
C -1.0737 -1.6105 -0.0967
C 0.1248 -0.7437 0.2001
C 1.1312 -1.2281 1.0293
C 2.2528 -0.4512 1.2813
C 2.3406 0.7942 0.6804
N 1.3914 1.2810 -0.1189
C 0.3046 0.5371 -0.3437
C -0.6830 1.2305 -1.2167
C -2.0349 1.5494 -0.7504
O -1.8120 0.4978 -1.6914
H -1.1299 -1.8622 -1.1520
H -2.0075 -1.1370 0.1953
H 1.0288 -2.2094 1.4657
H 3.0465 -0.8104 1.9193
H 3.2033 1.4282 0.8355
H -0.2275 1.8916 -1.9428
H -2.3392 1.2225 0.2368
H -2.5423 2.4187 -1.1459

19
FCc1cccnc1[C@@H]1CO1 conformer 2, 0.033 eV
F -0.4695 2.0732 -1.8510
C 0.3507 0.9524 -1.9569
C 0.7000 0.4282 -0.5993
C 1.9973 0.5498 -0.1150
C 2.3099 0.0374 1.1343
C 1.2974 -0.5785 1.8589
N 0.0447 -0.6944 1.4208
C -0.2501 -0.2017 0.2154
C -1.6572 -0.3709 -0.2437
C -2.7004 -0.8056 0.6836
O -2.1423 -1.7208 -0.2578
H 1.2495 1.2546 -2.4917
H -0.1879 0.2152 -2.5504
H 2.7528 1.0364 -0.7178
H 3.3071 0.1125 1.5412
H 1.4972 -0.9947 2.8377
H -1.9555 0.2133 -1.1041
H -3.7241 -0.5152 0.4853
H -2.4196 -0.9911 1.7104

19
FCc1cccnc1[C@@H]1CO1 conformer 3, 0.057 eV
F -2.2121 1.2666 2.0937
C -1.4832 1.3272 0.9206
C -0.6136 0.1069 0.7815
C -0.6459 -0.9006 1.7379
C 0.1843 -2.0007 1.5839
C 1.0169 -2.0531 0.4740
N 1.0542 -1.1011 -0.4567
C 0.2566 -0.0415 -0.3044
C 0.3485 1.0125 -1.3533
C 1.0783 0.7806 -2.5984
O 1.6476 1.5804 -1.5627
H -0.8828 2.2363 0.9531
H -2.1974 1.4035 0.1005
H -1.3069 -0.8135 2.5867
H 0.1885 -2.8021 2.3075
H 1.6799 -2.8944 0.3207
H -0.4465 1.7488 -1.3658
H 0.7834 1.3261 -3.4856
H 1.5503 -0.1820 -2.7330

**FCc1cccnc1Cc1ccccc1**

1: F1-C2-C3-C4 112°; N7-C8-C9-C10 101°; C8-C9-C10-C11 128° | 0.000
2: F1-C2-C3-C4 14°; N7-C8-C9-C10 112°; C8-C9-C10-C11 131° | 0.002
3: F1-C2-C3-C4 1°; N7-C8-C9-C10 105°; C8-C9-C10-C11 -48° | 0.003

**FCc1ncccc1Cc1ccccc1**

1: F1-C2-C3-N4 127°; C7-C8-C9-C10 113°; C8-C9-C10-C11 124° | 0.000
2: F1-C2-C3-N4 120°; C7-C8-C9-C10 8°; C8-C9-C10-C11 -92° | 0.025
3: F1-C2-C3-N4 118°; C7-C8-C9-C10 -62°; C8-C9-C10-C11 110° | 0.027
4: F1-C2-C3-N4 -120°; C7-C8-C9-C10 62°; C8-C9-C10-C11 -117° | 0.028
5: F1-C2-C3-N4 127°; C7-C8-C9-C10 -88°; C8-C9-C10-C11 -157° | 0.082

**FCc1ncccc1S**

1: F1-C2-C3-N4 117°; C7-C8-S9-H15 -147° | 0.000
2: F1-C2-C3-N4 -5°; C7-C8-S9-H15 1° | 0.161

15
FCc1ncccc1S conformer 1, 0.000 eV
F -0.5849 2.1151 1.7702
C -1.2127 0.9098 1.4473
C -0.3413 0.0853 0.5515
N 0.0652 -1.0823 1.0557
C 0.8060 -1.8820 0.2867
C 1.1840 -1.5514 -1.0072
C 0.7801 -0.3308 -1.5257
C -0.0020 0.5112 -0.7409
S -0.5744 2.0222 -1.4508
H -2.1516 1.1639 0.9547
H -1.3934 0.3668 2.3696
H 1.1068 -2.8219 0.7292
H 1.7915 -2.2280 -1.5895
H 1.0680 -0.0255 -2.5220
H -0.5413 2.7476 -0.3287

15
FCc1ncccc1S conformer 2, 0.161 eV
F 0.9415 1.8361 -2.4075
C 0.1466 0.7726 -2.0781
C 0.2416 0.4338 -0.6133
N 1.1170 1.1024 0.1280
C 1.2051 0.8011 1.4258
C 0.4299 -0.1748 2.0340
C -0.4830 -0.8754 1.2596
C -0.5866 -0.5732 -0.0923
S -1.7075 -1.3977 -1.1769
H 0.4529 -0.0869 -2.6797
H -0.8859 1.0203 -2.3371
H 1.9289 1.3676 1.9958
H 0.5361 -0.3819 3.0884
H -1.1044 -1.6440 1.6991
H -2.2322 -2.2000 -0.2459

**Fc1ccc(-c2cccnc2S)cc1**

1: C4-C5-C6-C7 -54°; N10-C11-S12-H20 3° | 0.000
2: C4-C5-C6-C7 -61°; N10-C11-S12-H20 173° | 0.051

**Fc1ncccc1-c1cccs1**

conformer: shape; relative energy (eV)
1: C6-C7-C8-C9 180°; 0.000
2: C6-C7-C8-C9 18°; 0.025

18
Fc1ncccc1-c1cccs1 conformer 1, 0.000 eV
F -0.9767 1.6615 1.5045
C -0.7619 0.3435 1.5427
N -1.1583 -0.2448 2.6370
C -0.9685 -1.5668 2.7298
C -0.3763 -2.3046 1.7196
C 0.0337 -1.6434 0.5700
C -0.1492 -0.2661 0.4373
C 0.2683 0.4619 -0.7610
C 0.1645 1.7982 -1.0690
C 0.6913 2.1169 -2.3473
C 1.1893 1.0257 -2.9974
S 1.0216 -0.3943 -2.0625
H -1.3062 -2.0321 3.6447
H -0.2380 -3.3696 1.8259
H 0.4994 -2.1997 -0.2322
H -0.2730 2.5242 -0.4067
H 0.6970 3.1121 -2.7631
H 1.6429 0.9774 -3.9723

18
Fc1ncccc1-c1cccs1 conformer 2, 0.025 eV
F 0.4617 -2.4031 1.0505
C 0.2238 -1.8928 -0.1616
N 0.1627 -2.7652 -1.1296
C -0.0695 -2.2961 -2.3614
C -0.2333 -0.9467 -2.6266
C -0.1577 -0.0489 -1.5704
C 0.0668 -0.5053 -0.2711
C 0.1109 0.4194 0.8629
C -0.3867 1.7021 0.8810
C -0.1598 2.3723 2.1069
C 0.5103 1.5900 3.0052
S 0.8517 0.0423 2.3741
H -0.1180 -3.0337 -3.1497
H -0.4077 -0.6041 -3.6352
H -0.2613 1.0114 -1.7503
H -0.9135 2.1430 0.0485
H -0.4849 3.3792 2.3152
H 0.8045 1.8362 4.0114